## Geometry and vibrations of N[C@H](C(=O)O)N1CC[C@H](Cc2nnon2)[C@H](/C=N/O)C1, C10H16N6O4, calculated (gas phase, Å, at the energy minimum)

Harmonic vibrations (cm^-1): 22, 27, 32, 45, 48, 62, 82, 98, 139, 157, 171, 184, 223, 255, 270, 289, 302, 312, 345, 365, 399, 406, 424, 449, 519, 545, 565, 582, 633, 662, 664, 690, 703, 722, 765, 780, 820, 844, 854, 912, 919, 928, 942, 962, 968, 998, 1018, 1038, 1047, 1053, 1069, 1084, 1114, 1128, 1151, 1166, 1176, 1192, 1214, 1235, 1246, 1266, 1267, 1287, 1309, 1326, 1336, 1343, 1352, 1358, 1374, 1391, 1406, 1410, 1426, 1434, 1451, 1462, 1480, 1491, 1506, 1518, 1601, 1673, 1696, 1809, 2967, 2972, 3017, 3036, 3061, 3063, 3075, 3076, 3081, 3084, 3119, 3133, 3508, 3598, 3764, 3843
Zero-point energy: 7.835 eV
Entropy at 298.15 K (vibrations below 60 cm^-1 counted as 60): 602.3 J/(mol K)
Rotational constants (GHz): 0.561, 0.176, 0.146

36
N[C@H](C(=O)O)N1CC[C@H](Cc2nnon2)[C@H](/C=N/O)C1
N 2.246 2.745 -1.159
C 1.441 2.621 0.041
C 2.288 2.684 1.311
O 3.486 2.566 1.337
O 1.544 2.882 2.408
N 0.647 1.406 0.101
C -0.424 1.409 -0.891
C -1.358 0.236 -0.643
C -0.590 -1.082 -0.664
C -1.495 -2.281 -0.364
C -2.490 -2.494 -1.443
N -2.144 -2.899 -2.722
N -3.197 -2.963 -3.399
O -4.259 -2.598 -2.580
N -3.772 -2.306 -1.346
C 0.607 -1.031 0.300
C 0.194 -1.008 1.739
N 0.334 -2.066 2.435
O -0.102 -1.853 3.752
C 1.455 0.198 -0.026
H 2.353 3.715 -1.418
H 3.177 2.386 -0.985
H 0.737 3.453 0.083
H 2.153 2.893 3.158
H -0.972 2.348 -0.799
H -0.016 1.358 -1.909
H -1.848 0.362 0.326
H -2.142 0.229 -1.402
H -0.172 -1.216 -1.668
H -2.025 -2.136 0.576
H -0.889 -3.183 -0.266
H 1.211 -1.928 0.148
H -0.205 -0.098 2.179
H 0.068 -2.701 4.167
H 2.298 0.255 0.665
H 1.861 0.095 -1.042